## Computed geometry (gas phase, Å, at the energy minimum)

44
C17H22F3NO
C -1.106 3.709 2.716
H -1.325 -2.202 -0.167
F 0.435 -1.491 3.709
H -2.309 2.002 4.351
C 1.477 -1.702 -1.861
C 0.933 -2.907 -4.125
F 1.543 -0.874 1.964
H -0.470 2.785 -1.911
C 0.319 1.897 3.588
H 0.447 0.838 3.783
H -0.322 0.349 -2.369
C -0.494 -1.653 -0.601
H 0.139 -1.270 -5.305
C 2.628 -2.634 -2.154
F 0.304 -2.629 1.909
H -3.050 1.817 2.759
N 0.313 -2.319 -1.329
H 0.207 2.397 4.551
H 0.547 -3.721 -3.512
C -0.587 0.289 0.997
C -0.459 -0.196 -0.304
C -0.711 1.653 1.300
H 1.224 2.276 3.113
H 3.625 -2.272 -1.958
C -2.168 1.579 3.355
C -0.409 0.718 -1.356
H 2.448 -3.674 -1.923
H -1.970 4.007 2.121
C -0.657 2.523 0.207
H -0.225 4.233 2.345
C -0.225 -2.106 -4.705
C -0.912 2.190 2.721
C -0.501 2.073 -1.098
C 1.847 -2.050 -3.288
H 1.730 -0.706 -1.520
H -2.096 0.500 3.451
H -0.743 3.585 0.373
H -1.278 4.037 3.741
H -0.848 -1.703 -3.906
H 1.515 -3.358 -4.931
C 0.395 -1.391 2.384
H 2.324 -1.238 -3.824
O -0.677 -0.638 2.048
H -0.856 -2.724 -5.342

Structure: CC[C@@H]1C[C@@H]1/N=C\c1cccc(C(C)(C)C)c1OC(F)(F)F

44
C17H22F3NO
C -0.095 -0.006 -0.992
H 1.610 5.462 1.409
H 3.276 5.661 0.914
F -0.465 -1.209 3.145
H 0.732 0.602 -2.860
H 1.424 4.419 -2.188
C 2.953 4.007 2.261
C 1.243 4.642 -1.148
C 2.219 4.132 -0.136
H -1.058 -3.253 1.893
H 3.145 4.576 3.169
H -1.638 -4.835 1.413
H -3.715 -2.428 -0.605
C -1.095 -3.955 1.067
H -2.645 -4.236 -1.991
O -0.975 -0.862 1.075
C 2.508 4.912 1.119
C 0.039 1.336 -0.402
C 0.874 3.470 -0.274
F 0.652 0.287 2.097
F 0.982 -1.778 1.647
C -1.814 -3.379 -0.160
H -0.805 -3.380 -2.709
H 0.346 -1.620 -3.934
H 2.189 3.261 2.481
H 0.748 5.581 -0.947
C 0.055 -1.446 -2.908
C -2.104 -4.552 -1.099
C -3.166 -2.789 0.265
H -3.765 -3.563 0.747
N 0.845 2.192 -0.891
C -0.992 -2.297 -0.870
H -0.603 1.570 0.449
C 0.283 -0.218 -2.320
C -0.663 -1.065 -0.284
H -3.045 -1.966 0.965
C -0.596 -2.453 -2.200
H -2.727 -5.273 -0.571
C 0.043 -0.894 1.963
H 0.160 3.649 0.527
H 3.040 3.545 -0.528
H -0.078 -4.259 0.820
H -1.192 -5.064 -1.405
H 3.867 3.474 1.998

Structure: CC[C@@H]1C[C@H]1/N=C/c1cccc(C(C)(C)C)c1OC(F)(F)F

34
C14H17NOS
H 3.884 -0.590 -1.864
C -2.296 -2.505 1.154
C -0.665 -0.842 1.694
H -0.705 0.805 -1.400
C 1.502 0.748 -1.183
H -3.350 1.489 2.627
H 3.697 0.852 -2.868
C 0.165 1.116 -0.838
H -0.173 -2.861 1.156
H 1.483 -2.180 -2.989
H 1.294 0.274 -3.225
H -2.575 -3.508 0.867
C -1.482 1.504 2.252
C 1.315 -1.551 -2.114
O -2.607 2.047 2.897
H 0.357 -0.517 1.830
C -1.163 2.335 0.992
H -4.322 -1.790 1.270
C 1.828 -0.131 -2.361
H -1.088 3.376 1.308
H -0.633 1.569 2.936
C -0.964 -2.142 1.317
S 1.638 2.174 0.945
C -1.715 0.053 1.892
C 0.073 1.885 0.286
C 2.402 1.260 -0.290
C -3.273 -1.547 1.378
H -2.014 2.256 0.312
H 0.249 -1.557 -1.886
H 3.475 1.170 -0.303
H 1.842 -1.994 -1.268
H 3.500 -0.755 -3.574
C 3.315 -0.152 -2.686
N -2.995 -0.290 1.738

Structure: CC(C)c1csc(C[C@@H](O)c2ccccn2)c1

32
C12H14F3NO2
C -2.555 -1.394 1.869
O 0.506 -3.005 1.284
O 1.491 3.767 -0.733
C 0.158 -2.418 0.273
H 1.291 2.203 1.494
H -3.025 -2.960 0.529
H 0.952 -2.241 -1.728
H -1.609 -0.350 -0.989
H 2.125 -2.339 -0.420
C -1.630 -1.426 -1.157
C 1.177 -1.895 -0.720
C 1.437 1.729 -1.867
H -1.025 -1.657 -2.028
H 0.529 4.304 1.026
C 1.259 -0.386 -0.701
H 1.370 -0.171 -2.836
H -1.679 -3.304 1.646
C 1.460 4.485 0.485
H -2.655 -1.726 -1.369
H 1.514 2.299 -2.782
H 2.306 4.220 1.121
C -2.128 -2.556 0.998
C 1.314 1.699 0.540
F -3.204 -0.454 1.164
F -3.387 -1.814 2.827
C 1.358 0.347 -1.885
C 1.414 2.413 -0.651
H 1.524 5.534 0.216
H 1.158 -0.238 1.435
C 1.239 0.308 0.503
F -1.519 -0.797 2.457
N -1.164 -2.176 -0.001

Structure: COc1ccc(CC(=O)N(C)CC(F)(F)F)cc1

29
C14H11N3O
C 1.156 2.785 -0.333
H 1.422 0.690 1.365
C 0.785 -0.355 -2.314
H -3.809 -0.622 1.213
C -1.747 -2.362 2.812
C -1.690 -1.105 1.004
H 1.051 4.786 -1.051
N 1.358 -1.933 0.966
N -2.956 -1.921 2.704
H 1.339 3.075 0.693
C 1.157 -0.925 0.002
N -0.896 -1.920 1.829
C -2.926 -1.127 1.558
C 0.946 -1.309 -1.346
C 1.243 0.404 0.336
H -1.300 -0.616 0.135
C 0.687 2.030 -2.983
C 0.445 -2.321 1.752
H 0.677 -3.075 2.493
C 0.996 3.737 -1.307
H 0.636 4.117 -3.405
C 0.759 3.357 -2.647
C 1.087 1.406 -0.652
H 0.613 -0.649 -3.342
C 0.848 1.025 -1.998
H 0.507 1.731 -4.007
H 0.909 -2.362 -1.587
O -1.275 -3.175 3.766
H -2.020 -3.367 4.345

Structure: Oc1nccn1/C=N\c1ccc2ccccc2c1

38
C11H21FO3SSi
C -0.260 -2.454 -3.507
C 3.349 -0.739 0.440
H 0.140 -2.335 -4.511
O 0.327 -0.002 -2.902
S 0.654 -1.336 -2.487
H 3.238 -1.103 1.461
H -2.854 0.915 -0.376
H 4.359 -0.343 0.341
O 2.024 -1.766 -2.486
H -2.282 0.521 1.257
H -0.555 1.450 -1.118
H 0.927 -1.689 2.268
H -3.754 2.997 2.048
H 1.428 -3.236 -0.461
C 0.002 -1.592 -0.866
H 0.065 3.368 0.303
H 2.455 1.210 0.747
H -1.312 -2.182 -3.480
O -0.413 -3.661 0.244
H -2.440 4.143 2.322
H 2.434 0.677 -0.921
C -0.501 2.549 0.740
H 3.266 -1.585 -0.240
H 0.334 -0.108 2.796
C -2.671 3.100 2.103
H -1.088 -1.520 -0.927
C -2.127 1.168 0.393
F 0.047 2.321 2.007
C 2.307 0.333 0.109
H -2.361 3.286 -0.023
C -0.633 1.237 -0.050
H -0.781 -1.308 2.124
C -2.034 2.657 0.806
C 0.222 -0.888 2.042
Si 0.530 -0.169 0.354
C 0.374 -2.943 -0.327
H -0.104 -3.470 -3.154
H -2.311 2.495 2.933

Structure: CC[Si@@](C)([C@H]1C[C@@H](C)[C@H]1F)[C@H](C=O)S(C)(=O)=O